Conformers of F[C@H]1CC[C@@H]([C@H]2CO2)C1 (computed, gas phase, atoms numbered as in the SMILES, hydrogens last, machine-learned potential, ±0.1 kcal/mol):

| conformer | shape | relative energy (kcal/mol) |
| --- | --- | --- |
| 1 | C4-C5-C6-C7 87° | 0.00 |
| 2 | C4-C5-C6-C7 -144° | 0.08 |
| 3 | C4-C5-C6-C7 -21° | 0.78 |
| 4 | C4-C5-C6-C7 94° | 1.15 |
| 5 | C4-C5-C6-C7 -33° | 1.80 |